Bond lengths and angles of CS(=O)(=O)C(=O)/C=C\[C@@H](O)CC#N, computed (gas phase, atoms numbered as in the SMILES, hydrogens last)

| bond | length (Å) |
| --- | --- |
| C1-S2 | 1.760 |
| S2=O3 | 1.434 |
| S2=O4 | 1.433 |
| S2-C5 | 1.831 |
| C5=O6 | 1.208 |
| C5-C7 | 1.466 |
| C7=C8 | 1.340 |
| C8-C9 | 1.496 |
| C9-O10 | 1.413 |
| C9-C11 | 1.539 |
| C11-C12 | 1.461 |
| C12#N13 | 1.156 |

| angle | value (degrees) |
| --- | --- |
| C1-S2-O3 | 109.5 |
| C1-S2-O4 | 109.5 |
| C1-S2-C5 | 102.7 |
| O3-S2-O4 | 120.3 |
| O3-S2-C5 | 106.4 |
| O4-S2-C5 | 107.0 |
| S2-C5-O6 | 119.4 |
| S2-C5-C7 | 112.9 |
| O6-C5-C7 | 127.7 |
| C5-C7-C8 | 123.2 |
| C7-C8-C9 | 127.1 |
| C8-C9-O10 | 105.7 |
| C8-C9-C11 | 110.0 |
| O10-C9-C11 | 111.0 |